Vibrations of COc1cocc1SC, C6H8O2S, calculated (isolated molecules, harmonic)

Vibrational wavenumbers, cm⁻¹: 65, 102, 126, 161, 191, 217, 281, 289, 382, 452, 552, 601, 658, 695, 720, 730, 809, 883, 980, 999, 1058, 1068, 1147, 1186, 1189, 1227, 1250, 1320, 1353, 1406, 1474, 1478, 1495, 1501, 1516, 1568, 1646, 3018, 3052, 3085, 3147, 3153, 3164, 3286, 3299
Zero-point energy: 347 kJ/mol
Entropy at 298.15 K (vibrations below 60 cm^-1 counted as 60): 401.3 J/(mol K)
Rotational constants (GHz): 1.841, 1.239, 0.804